Tautomers, computed (isolated molecules, 298.15 K, from a machine-learned potential, ±0.6 kcal/mol)

tautomer A: tautomer B | ΔH (A to B) (kcal/mol) | ΔG (A to B) (kcal/mol)
C=Cc1ccc2nc(C(C)C)[nH]c2c1: C=Cc1ccc2[nH]c(C(C)C)nc2c1 | 0.1 | 0.1
C=Cc1ccc2nc(C(C)C)[nH]c2c1: CC=c1ccc2c(c1)N=C(C(C)C)N=2 | 20.2 | 19.9
C=Cc1ccc2nc(C(C)C)[nH]c2c1: C=Cc1ccc2c(c1)NC(=C(C)C)N2 | 20.3 | 18.6
C=Cc1ccc2nc(C(C)C)[nH]c2c1: CC=c1ccc2nc(=C(C)C)[nH]c2c1 | 22.7 | 21.1